Bond lengths and angles (calculated, isolated molecules, atoms numbered as in the SMILES, hydrogens last)

**CC(=O)c1n[nH]c(Br)n1**

bond: length (Å)
C1-C2: 1.501
C2=O3: 1.209
C2-C4: 1.493
C4:N5: 1.324
N5:N6: 1.344
N6:C7: 1.345
C7-Br8: 1.852
C7:N9: 1.308
N9:C4: 1.369
C1-H10: 1.085
C1-H11: 1.089
C1-H12: 1.089
N6-H13: 1.005

angle: value (degrees)
C1-C2-O3: 123.7
C1-C2-C4: 115.8
O3-C2-C4: 120.5
C2-C4-N5: 122.6
C2-C4-N9: 122.4
N5-C4-N9: 115.0
C4-N5-N6: 102.0
N5-N6-C7: 110.1
N6-C7-Br8: 122.2
N6-C7-N9: 110.7
Br8-C7-N9: 127.0
C7-N9-C4: 102.2

**CC(=O)c1n[nH]c(/C=N\O)c1S**

bond: length (Å)
C1-C2: 1.502
C2=O3: 1.221
C2-C4: 1.471
C4:N5: 1.342
N5:N6: 1.320
N6:C7: 1.365
C7-C8: 1.443
C8=N9: 1.282
N9-O10: 1.405
C7:C11: 1.390
C11-S12: 1.743
C11:C4: 1.414
C1-H13: 1.089
C1-H14: 1.085
C1-H15: 1.089
N6-H16: 1.005
C8-H17: 1.082
O10-H18: 0.960
S12-H19: 1.342

angle: value (degrees)
C1-C2-O3: 122.0
C1-C2-C4: 117.4
O3-C2-C4: 120.6
C2-C4-N5: 120.2
C2-C4-C11: 128.8
N5-C4-C11: 111.0
C4-N5-N6: 105.2
N5-N6-C7: 113.5
N6-C7-C8: 126.4
N6-C7-C11: 105.7
C8-C7-C11: 127.9
C7-C8-N9: 129.6
C8-N9-O10: 111.5
C7-C11-S12: 125.7

**CC(=O)c1nc(/C(=N/c2nnn[nH]2)NOC(F)F)nc2scnc12**

bond: length (Å)
C1-C2: 1.498
C2=O3: 1.208
C2-C4: 1.520
C4:N5: 1.329
N5:C6: 1.335
C6-C7: 1.494
C7=N8: 1.293
N8-C9: 1.368
C9:N10: 1.325
N10:N11: 1.359
N11:N12: 1.288
N12:N13: 1.342
C7-N14: 1.356
N14-O15: 1.397
O15-C16: 1.394
C16-F17: 1.345
C16-F18: 1.330
C6:N19: 1.329
N19:C20: 1.325
C20:S21: 1.729
S21:C22: 1.737
C22:N23: 1.295
N23:C24: 1.380
C24:C4: 1.399
N13:C9: 1.343
C24:C20: 1.409
C1-H25: 1.089
C1-H26: 1.085
C1-H27: 1.089
N13-H28: 1.004
N14-H29: 1.020
C16-H30: 1.085
C22-H31: 1.080

angle: value (degrees)
C1-C2-O3: 123.1
C1-C2-C4: 118.9
O3-C2-C4: 118.0
C2-C4-N5: 115.1
C2-C4-C24: 125.4
N5-C4-C24: 119.5
C4-N5-C6: 118.8
N5-C6-C7: 115.6
N5-C6-N19: 127.5
C7-C6-N19: 116.9
C6-C7-N8: 117.2
C6-C7-N14: 116.7
N8-C7-N14: 125.9
C7-N8-C9: 119.0

**CC(=O)c1nc(/C(=N\c2nnn[nH]2)NOC(F)F)nc2scnc12**

bond: length (Å)
C1-C2: 1.499
C2=O3: 1.208
C2-C4: 1.513
C4:N5: 1.328
N5:C6: 1.336
C6-C7: 1.497
C7=N8: 1.278
N8-C9: 1.376
C9:N10: 1.317
N10:N11: 1.359
N11:N12: 1.288
N12:N13: 1.347
C7-N14: 1.373
N14-O15: 1.396
O15-C16: 1.383
C16-F17: 1.329
C16-F18: 1.345
C6:N19: 1.328
N19:C20: 1.331
C20:S21: 1.725
S21:C22: 1.744
C22:N23: 1.293
N23:C24: 1.376
C24:C4: 1.401
N13:C9: 1.340
C24:C20: 1.405
C1-H25: 1.090
C1-H26: 1.091
C1-H27: 1.085
N13-H28: 1.004
N14-H29: 1.011
C16-H30: 1.087
C22-H31: 1.080

angle: value (degrees)
C1-C2-O3: 124.6
C1-C2-C4: 116.1
O3-C2-C4: 119.3
C2-C4-N5: 116.9
C2-C4-C24: 123.0
N5-C4-C24: 120.1
C4-N5-C6: 118.1
N5-C6-C7: 116.4
N5-C6-N19: 127.7
C7-C6-N19: 115.9
C6-C7-N8: 127.2
C6-C7-N14: 112.1
N8-C7-N14: 120.6
C7-N8-C9: 118.9